## Geometry (computed, isolated molecules, Å, at the energy minimum)

44
C14H23N3O3S
H -0.326 1.985 -3.712
H 2.211 -0.006 -0.469
H -2.734 1.911 -3.103
O -1.929 -0.785 3.222
H 0.267 -1.006 -1.303
N 0.256 -4.472 4.547
C 1.104 1.257 1.762
H 1.886 0.563 2.079
C 0.281 -2.423 3.931
H 1.281 2.341 -2.097
H -1.007 1.709 -1.153
O -0.629 1.086 4.233
H 0.986 -0.693 4.619
N 0.545 -3.159 4.954
C -0.224 0.512 1.724
H -1.290 -0.768 -2.886
H -0.402 0.543 -4.699
H -3.470 0.368 -2.669
H 0.673 2.550 0.105
H -2.828 0.617 -4.295
N 0.500 -1.065 3.813
H 1.865 0.888 -4.154
C 1.412 1.787 0.367
H 1.064 2.070 2.486
H 2.801 1.489 -2.124
H -1.108 -1.197 0.741
H 1.389 -0.490 -3.196
C -1.302 0.323 -2.778
S -0.732 -0.021 3.339
C -1.097 0.626 -1.293
H 2.382 2.287 0.368
O -0.164 -3.105 2.859
C -0.163 -4.379 3.338
H -2.005 0.327 -0.761
H 0.626 -1.317 1.024
H -1.034 1.204 1.467
C 1.406 0.699 -0.709
C -0.174 -0.635 0.725
H -0.509 -5.161 2.688
C 1.240 0.587 -3.311
C 1.721 1.339 -2.069
C 0.105 -0.115 -0.690
C -0.211 0.895 -3.682
C -2.664 0.830 -3.239
SMILES: C[C@H]1CCC[C@H]2CC[C@H](S(=O)(=O)Nc3nnco3)C[C@H]2C1

44
C14H23N3O3S
H 2.141 1.145 -2.700
C 0.036 1.373 -3.078
C -0.258 0.426 0.613
O 0.488 2.686 2.533
C -0.116 -0.492 -0.601
C 2.259 0.576 0.802
S 0.840 1.361 2.933
C -2.587 -1.240 -3.502
C -0.538 -0.313 4.476
C -0.910 -1.530 6.141
H 1.278 1.967 -1.426
H -1.173 0.180 1.153
H -0.006 -1.516 -0.222
C 0.949 0.282 1.531
O -1.124 -0.261 5.692
H 1.285 -0.990 -2.125
C 1.210 1.131 -2.126
H -3.224 -0.353 -3.501
H -1.166 0.444 -4.571
H 0.350 2.091 -3.837
C -0.482 0.120 -3.783
H 2.277 1.627 0.506
C -1.227 -0.915 -2.892
H 0.978 -0.718 1.974
C -1.399 -0.461 -1.443
H -0.342 1.466 0.286
C 2.372 -0.328 -0.425
H -1.124 1.585 4.028
H 0.350 -0.370 -4.294
H 3.296 -0.097 -0.958
C 1.178 -0.202 -1.375
N -0.026 -1.459 4.186
H 2.450 -1.365 -0.086
H 3.101 0.413 1.473
H -1.836 0.540 -1.426
H -0.786 1.853 -2.546
H -2.133 -1.109 -0.959
N -0.559 0.817 3.697
H -1.294 -1.791 7.109
H -3.098 -2.023 -2.941
H -0.644 -1.840 -2.876
H -2.483 -1.574 -4.534
O 1.958 1.125 3.783
N -0.264 -2.264 5.313
SMILES: C[C@H]1CCC[C@H]2CC[C@@H](S(=O)(=O)Nc3nnco3)C[C@H]2C1

44
C14H23N3O3S
H 1.035 -2.467 -0.827
C 3.218 -1.704 0.524
H -0.307 1.933 2.787
O -2.473 -0.867 2.224
H 1.251 2.495 0.945
H 2.746 0.834 -0.011
H 3.614 -1.048 -1.497
C 2.131 -0.849 1.172
C 1.354 1.532 1.454
N -5.669 1.538 -0.086
H -4.642 4.540 -0.536
C 1.823 0.472 0.454
H 1.865 -0.032 -2.445
H -1.348 -0.078 -0.853
S -2.556 0.489 1.787
H 0.665 -2.827 -3.262
N -5.947 2.866 -0.456
C 1.121 -0.552 -1.832
H -1.263 1.928 0.537
H 2.104 1.662 2.236
C 3.105 -1.874 -0.993
H -0.573 -1.042 0.390
H 3.196 -2.688 0.998
H 2.044 -3.765 -2.683
C 1.669 -2.755 -2.845
H 2.308 -2.278 -3.592
H 0.626 1.351 -1.063
O -3.792 2.710 0.017
H 4.197 -1.277 0.755
O -2.957 1.534 2.669
N -3.633 0.431 0.498
H 1.220 -1.442 1.268
C -4.837 3.499 -0.364
H 0.122 0.232 2.662
C -4.408 1.521 0.173
C -0.606 -0.046 -0.055
H 2.441 -0.629 2.197
C 0.019 1.159 2.094
H 0.229 -0.648 -2.458
C 1.678 -1.951 -1.549
H 3.652 -2.776 -1.275
C -1.035 0.965 1.003
C 0.753 0.344 -0.647
H -4.140 -0.443 0.483
SMILES: C[C@H]1CCC[C@@H]2CC[C@H](S(=O)(=O)Nc3nnco3)C[C@@H]2C1

39
C13H25N
H -0.991 2.277 -1.572
H 3.193 1.446 -1.080
H 0.510 0.822 1.465
H 1.367 -0.824 -1.901
H -0.797 -2.419 2.773
H -0.526 -0.151 -1.217
C 0.371 -2.408 0.246
C 1.145 1.963 -1.556
C -2.301 1.386 1.148
H 2.295 2.195 0.232
H 1.745 -3.143 -1.259
H -3.257 1.103 1.590
H -0.449 -2.279 -0.467
C 0.309 -1.308 1.303
H -1.557 1.400 1.941
H 1.204 -1.435 1.927
H 2.613 -0.110 0.781
H 3.046 -0.994 -1.450
C -2.923 0.418 -0.934
C 1.717 -2.388 -0.472
C 0.491 0.080 0.657
C 1.886 0.102 -0.011
H -3.005 1.382 -1.457
N -1.944 0.413 0.134
H -0.912 -0.675 2.980
C -0.220 1.934 -0.881
H 2.496 -2.653 0.249
H 1.126 1.333 -2.449
H 0.218 -3.379 0.723
H -3.904 0.186 -0.518
C -0.884 -1.473 2.237
H -1.824 -1.460 1.692
C 2.216 1.476 -0.590
H -0.211 2.632 -0.038
C -0.570 0.531 -0.364
C 2.028 -1.012 -1.053
H -2.403 2.407 0.752
H 1.376 2.974 -1.895
H -2.673 -0.350 -1.666
SMILES: C[C@H]1CCC[C@H]2CCC[C@H](N(C)C)[C@H]21

39
C13H25N
N -1.815 -1.337 -0.521
H 2.624 1.453 -1.656
H -1.515 -0.307 2.501
H -0.370 1.757 0.575
H 2.836 -0.433 1.515
H -1.906 1.406 2.449
H 0.491 -1.128 0.973
C 2.136 1.571 1.791
H -2.932 -0.905 -2.256
C 0.327 -0.269 0.314
C 0.753 1.201 2.305
H -2.589 -2.957 0.533
C -0.526 -0.735 -0.888
H 2.116 -0.762 -0.751
H -1.271 0.091 -2.745
H 0.344 2.009 2.915
C -1.595 0.557 1.838
H 2.080 2.508 1.231
C -0.679 0.408 -1.890
C -2.566 -1.759 -1.694
H 2.813 1.750 2.628
C 1.626 1.240 -1.265
C 1.720 0.119 -0.232
C -0.247 0.862 1.193
H 1.131 0.045 -2.975
H -0.971 -3.254 -0.135
H 0.077 -1.519 -1.392
H -1.967 -2.393 -2.369
H -2.365 0.343 1.103
C 2.681 0.461 0.903
H 1.275 2.161 -0.796
H -1.188 -2.216 1.288
H -3.430 -2.334 -1.368
H -1.214 1.237 -1.420
C -1.623 -2.498 0.334
H 0.564 1.701 -3.089
H 3.654 0.738 0.491
H 0.837 0.327 2.962
C 0.686 0.863 -2.400
SMILES: C[C@H]1CCC[C@@H]2CCC[C@H](N(C)C)[C@@H]21

39
C14H22N2O
C -3.267 1.070 -1.654
C 1.758 0.396 2.509
O -1.235 0.285 -0.613
N -3.865 0.734 -2.853
H -4.736 1.089 -3.199
H -3.286 -0.562 -4.445
H 2.787 0.162 2.213
H -3.697 1.758 -0.953
H 0.133 -0.814 -1.691
C 1.146 -0.817 3.196
C 0.222 -1.606 0.979
C 1.025 -1.981 2.222
C 0.098 -2.801 0.042
H -0.167 2.730 -0.394
H 1.814 1.242 3.198
H 0.559 -2.840 2.711
C 0.747 1.240 -1.640
C 1.606 2.005 0.581
H 2.638 1.753 0.310
C 0.973 0.799 1.267
C -2.113 0.332 -1.634
H 1.660 2.839 1.285
C 0.854 -0.385 0.298
N -1.982 -0.419 -2.768
H -0.589 -2.609 -0.781
H 0.150 -0.555 3.567
H -0.783 -1.316 1.301
H -0.043 1.073 1.575
H 1.874 -0.666 -0.007
H 0.161 1.501 -2.523
H 1.323 3.261 -1.157
C 0.132 0.013 -0.983
H 1.071 -3.063 -0.381
C -3.056 -0.148 -3.480
H 2.027 -2.301 1.913
H 1.746 0.965 -1.989
H -0.271 -3.671 0.587
C 0.841 2.411 -0.671
H 1.742 -1.105 4.064
SMILES: C[C@H]1CCC[C@H]2CCC[C@H](Oc3c[nH]cn3)[C@@H]21